Bond strengths (computed, gas phase, 298.15 K, from a machine-learned potential, ±0.6 kcal/mol):

**CC(=O)OC(CC(=O)O)CP(C)C**

bond,radicals formed,bond dissociation enthalpy (kcal/mol)
C-P,[CH2]C(CC(=O)O)OC(C)=O + C[P]C,74.7
C-P,C[P]CC(CC(=O)O)OC(C)=O + [CH3] (methyl radical),74.8
C-C,CC(=O)O[CH]CP(C)C + [CH2]C(=O)O,84.8
C-C,CC(=O)O[CH]CC(=O)O + [CH2]P(C)C,85.6
C-O,CC([O])=O + CP(C)C[CH]CC(=O)O,88.7
C-C,[CH2]C(CP(C)C)OC(C)=O + O=[C]O,94.2
C-C,[CH3] (methyl radical) + CP(C)CC(CC(=O)O)O[C]=O,94.3
C-H,CC(=O)OC([CH]C(=O)O)CP(C)C + [H] (hydrogen atom),96.3
C-H,CC(=O)OC([CH]P(C)C)CC(=O)O + [H] (hydrogen atom),97.2
C-H,CC(=O)O[C](CC(=O)O)CP(C)C + [H] (hydrogen atom),97.6
C-H,[CH2]P(C)CC(CC(=O)O)OC(C)=O + [H] (hydrogen atom),97.6
C-H,[CH2]C(=O)OC(CC(=O)O)CP(C)C + [H] (hydrogen atom),99.4
C-O,C[C]=O (acetyl radical) + CP(C)CC([O])CC(=O)O,101.2
C-O,CC(=O)OC(C[C]=O)CP(C)C + [OH] (hydroxyl radical),109.9
O-H,CC(=O)OC(CC([O])=O)CP(C)C + [H] (hydrogen atom),109.9

**CC(=O)OC(CC(=O)O)Cc1ccc(F)cc1**

bond,radicals formed,bond dissociation enthalpy (kcal/mol)
C-C,CC(=O)O[CH]CC(=O)O + [CH2]c1ccc(F)cc1,79.2
C-C,CC(=O)O[CH]Cc1ccc(F)cc1 + [CH2]C(=O)O,86.6
C-O,CC([O])=O + O=C(O)C[CH]Cc1ccc(F)cc1,90.8
C-H,CC(=O)OC([CH]c1ccc(F)cc1)CC(=O)O + [H] (hydrogen atom),91.0
C-C,[CH2]C(Cc1ccc(F)cc1)OC(C)=O + O=[C]O,93.9
C-C,[CH3] (methyl radical) + O=[C]OC(CC(=O)O)Cc1ccc(F)cc1,94.7
C-H,CC(=O)OC([CH]C(=O)O)Cc1ccc(F)cc1 + [H] (hydrogen atom),96.9
C-H,[CH2]C(=O)OC(CC(=O)O)Cc1ccc(F)cc1 + [H] (hydrogen atom),98.6
C-H,CC(=O)O[C](CC(=O)O)Cc1ccc(F)cc1 + [H] (hydrogen atom),99.6
C-O,C[C]=O (acetyl radical) + [O]C(CC(=O)O)Cc1ccc(F)cc1,101.8
C-C,[CH2]C(CC(=O)O)OC(C)=O + Fc1cc[c]cc1,105.7
C-O,CC(=O)OC(C[C]=O)Cc1ccc(F)cc1 + [OH] (hydroxyl radical),109.9
O-H,CC(=O)OC(CC([O])=O)Cc1ccc(F)cc1 + [H] (hydrogen atom),110.0
C-H,CC(=O)OC(CC(=O)O)Cc1[c]cc(F)cc1 + [H] (hydrogen atom),113.3
C-H,CC(=O)OC(CC(=O)O)Cc1c[c]c(F)cc1 + [H] (hydrogen atom),115.2
C-F,CC(=O)OC(CC(=O)O)Cc1cc[c]cc1 + [F] (fluorine atom),126.6

**CC(=O)OC(CC(C)(C)C)Oc1ccccc1**

bond,radicals formed,bond dissociation enthalpy (kcal/mol)
C-O,CC(=O)O[CH]CC(C)(C)C + [O]c1ccccc1 (phenoxy radical),69.5
C-C,C[C](C)CC(OC(C)=O)Oc1ccccc1 + [CH3] (methyl radical),85.4
C-C,[CH2]C(OC(C)=O)Oc1ccccc1 + C[C](C)C (tert-butyl radical),88.2
C-O,CC([O])=O + CC(C)(C)C[CH]Oc1ccccc1,89.7
C-C,CC(=O)O[CH]Oc1ccccc1 + [CH2]C(C)(C)C,91.7
C-C,[CH3] (methyl radical) + CC(C)(C)CC(O[C]=O)Oc1ccccc1,94.3
C-H,CC(=O)O[C](CC(C)(C)C)Oc1ccccc1 + [H] (hydrogen atom),97.6
C-O,C[C]=O (acetyl radical) + CC(C)(C)CC([O])Oc1ccccc1,97.9
C-H,[CH2]C(=O)OC(CC(C)(C)C)Oc1ccccc1 + [H] (hydrogen atom),98.6
C-O,CC(=O)OC([O])CC(C)(C)C + [c]1ccccc1 (phenyl radical),100.1
C-H,CC(=O)OC([CH]C(C)(C)C)Oc1ccccc1 + [H] (hydrogen atom),100.4
C-H,[CH2]C(C)(C)CC(OC(C)=O)Oc1ccccc1 + [H] (hydrogen atom),101.6
C-H,CC(=O)OC(CC(C)(C)C)Oc1c[c]ccc1 + [H] (hydrogen atom),112.7
C-H,CC(=O)OC(CC(C)(C)C)Oc1[c]cccc1 + [H] (hydrogen atom),112.8
C-H,CC(=O)OC(CC(C)(C)C)Oc1cc[c]cc1 + [H] (hydrogen atom),113.7

**CC(=O)OC(CC(C)C)C(C)C**

bond,radicals formed,bond dissociation enthalpy (kcal/mol)
C-C,CC(=O)O[CH]CC(C)C + C[CH]C (isopropyl radical),86.8
C-C,C[CH]CC(OC(C)=O)C(C)C + [CH3] (methyl radical),88.2
C-C,[CH2]C(OC(C)=O)C(C)C + C[CH]C (isopropyl radical),88.3
C-C,CC(=O)O[CH]C(C)C + [CH2]C(C)C,88.8
C-C,C[CH]C(CC(C)C)OC(C)=O + [CH3] (methyl radical),89.1
C-O,CC([O])=O + CC(C)[CH]CC(C)C,90.3
C-C,[CH3] (methyl radical) + CC(C)CC(O[C]=O)C(C)C,93.4
C-H,C[C](C)CC(OC(C)=O)C(C)C + [H] (hydrogen atom),96.3
C-H,C[C](C)C(CC(C)C)OC(C)=O + [H] (hydrogen atom),96.9
C-H,[CH2]C(=O)OC(CC(C)C)C(C)C + [H] (hydrogen atom),98.5
C-H,CC(=O)O[C](CC(C)C)C(C)C + [H] (hydrogen atom),99.3
C-H,CC(=O)OC([CH]C(C)C)C(C)C + [H] (hydrogen atom),99.7
C-O,C[C]=O (acetyl radical) + CC(C)CC([O])C(C)C,100.8
C-H,[CH2]C(C)CC(OC(C)=O)C(C)C + [H] (hydrogen atom),101.7
C-H,[CH2]C(C)C(CC(C)C)OC(C)=O + [H] (hydrogen atom),101.7